Electron affinities of radicals, computed (isolated molecules, 298.15 K, ±0.5 kcal/mol):

radical: anion | electron affinity (kcal/mol)
[CH2]C(=O)C(N)C(=O)OC[N+](=O)[O-]: [CH2-]C(=O)C(N)C(=O)OC[N+](=O)[O-] | 60.5
CC(=O)[C](N)C(=O)OC[N+](=O)[O-]: CC(=O)[C-](N)C(=O)OC[N+](=O)[O-] | 53.8
CC(=O)C([NH])C(=O)OC[N+](=O)[O-]: CC(=O)C([NH-])C(=O)OC[N+](=O)[O-] | 47.2
C=C[CH]C(=O)c1cccc(C)c1: C=C[CH-]C(=O)c1cccc(C)c1 | 46.6